Calculated reaction energies (gas phase, 298.15 K, machine-learned potential, ±3 kJ/mol)

| reaction | heat of reaction (kJ/mol) |
| --- | --- |
| O=C(O)CCc1cccs1 + methane, C = CCCc1cccs1 + formic acid, O=CO | 40 |
| O=C(O)CCc1cccs1 + chlorine, ClCl = O=C(O)CC(Cl)c1cccs1 + hydrogen chloride, Cl | -117 |